Bonds broken and formed (computed, isolated molecules, 298.15 K, bond dissociation enthalpies in kcal/mol, machine-learned potential, ±0.6 kcal/mol):

NCc1ccc2ccc(S)nc2c1 + OO → Oc1ccc2ccc(S)nc2c1 + NCO
Broken: C-C in NCc1ccc2ccc(S)nc2c1 95.8, O-O in OO 50.1
Formed: C-O in Oc1ccc2ccc(S)nc2c1 112.4, C-O in NCO 92.4
ΔH = 145.9 - 204.8 = -58.9 kcal/mol

NCc1ccc2ccc([N+](=O)[O-])cc2n1 + ClCl → O=[N+]([O-])c1ccc2ccc(CCl)nc2c1 + NCl
Broken: C-N in NCc1ccc2ccc([N+](=O)[O-])cc2n1 74.9, Cl-Cl in ClCl 57.8
Formed: C-Cl in O=[N+]([O-])c1ccc2ccc(CCl)nc2c1 71.7, N-Cl in NCl 61.3
ΔH = 132.7 - 133.0 = -0.3 kcal/mol